# Electron affinities of radicals, computed (gas phase, 298.15 K, ±2 kJ/mol)

{"radical": "[CH2]C(=O)OC=CN(C)CC(C)(C)C", "anion": "[CH2-]C(=O)OC=CN(C)CC(C)(C)C", "electron_affinity_kj_per_mol": 197.5}
{"radical": "N#Cc1cccc(NC(=O)[CH]CN)c1", "anion": "N#Cc1cccc(NC(=O)[CH-]CN)c1", "electron_affinity_kj_per_mol": 219.5}
{"radical": "CS(=O)(=O)[C]1C=CCCC1c1ccc(C#N)cc1", "anion": "CS(=O)(=O)[C-]1C=CCCC1c1ccc(C#N)cc1", "electron_affinity_kj_per_mol": 219.9}
{"radical": "COC(=O)[C](CCC=O)C[N+](=O)[O-]", "anion": "COC(=O)[C-](CCC=O)C[N+](=O)[O-]", "electron_affinity_kj_per_mol": 231.1}
{"radical": "COC(=O)C(C[CH]C=O)C[N+](=O)[O-]", "anion": "COC(=O)C(C[CH-]C=O)C[N+](=O)[O-]", "electron_affinity_kj_per_mol": 240.6}
{"radical": "[CH2]S(=O)(=O)C1C=CCCC1c1ccc(C#N)cc1", "anion": "[CH2-]S(=O)(=O)C1C=CCCC1c1ccc(C#N)cc1", "electron_affinity_kj_per_mol": 252.9}
{"radical": "N#Cc1cccc([N]C(=O)CCN)c1", "anion": "N#Cc1cccc([N-]C(=O)CCN)c1", "electron_affinity_kj_per_mol": 321.1}